# Reaction thermochemistry (calculated, gas phase, 298.15 K, machine-learned potential, ±0.6 kcal/mol)

{"reaction": "N=Cc1ccccc1 + C (methane) -> C=N + Cc1ccccc1 (toluene)", "delta_h_kcal_per_mol": 10.4}
{"reaction": "N=Cc1ccccc1 + [H][H] (hydrogen) -> NCc1ccccc1 (aminomethylbenzene)", "delta_h_kcal_per_mol": -19.5}
{"reaction": "N=Cc1ccccc1 + O[N+](=O)[O-] (nitric acid) -> N=Cc1cccc([N+](=O)[O-])c1 + O (water)", "delta_h_kcal_per_mol": -30.2}
{"reaction": "N=Cc1ccccc1 + O[N+](=O)[O-] (nitric acid) -> N=Cc1ccc([N+](=O)[O-])cc1 + O (water)", "delta_h_kcal_per_mol": -30.0}
{"reaction": "N=Cc1ccccc1 + ClCl (chlorine) -> N=Cc1ccccc1Cl + Cl (hydrogen chloride)", "delta_h_kcal_per_mol": -28.3}
{"reaction": "N=Cc1ccccc1 + ClCl (chlorine) -> N=Cc1cccc(Cl)c1 + Cl (hydrogen chloride)", "delta_h_kcal_per_mol": -29.2}
{"reaction": "CN(C)CC(Cl)[Si](C)(C)C + ClCl (chlorine) -> CN(C)CC(Cl)(Cl)[Si](C)(C)C + Cl (hydrogen chloride)", "delta_h_kcal_per_mol": -27.9}
{"reaction": "CN(C)CC(Cl)[Si](C)(C)C + O (water) -> CN(C)CC(O)[Si](C)(C)C + Cl (hydrogen chloride)", "delta_h_kcal_per_mol": 6.5}
{"reaction": "CN(C)CC(Cl)[Si](C)(C)C + C (methane) -> CCN(C)C + C[Si](C)(C)CCl", "delta_h_kcal_per_mol": 4.7}
{"reaction": "CN(C)CC(Cl)[Si](C)(C)C + ClCl (chlorine) -> CN(C)C(Cl)C(Cl)[Si](C)(C)C + Cl (hydrogen chloride)", "delta_h_kcal_per_mol": -34.1}
{"reaction": "CN(C)CC(Cl)[Si](C)(C)C + C (methane) -> CC(Cl)[Si](C)(C)C + CN(C)C (trimethylamine)", "delta_h_kcal_per_mol": 4.0}
{"reaction": "CN(C)CC(Cl)[Si](C)(C)C -> CN(C)C=C[Si](C)(C)C + Cl (hydrogen chloride)", "delta_h_kcal_per_mol": 6.6}